## Bond lengths and angles (calculated, gas phase, atoms numbered as in the SMILES, hydrogens last)

### CC(C)[C@H]1C[C@@H](NN)CCN1

bond	length (Å)
C1-C2	1.525
C2-C3	1.525
C2-C4	1.531
C4-C5	1.531
C5-C6	1.522
C6-N7	1.459
N7-N8	1.426
C6-C9	1.519
C9-C10	1.526
C10-N11	1.457
N11-C4	1.464

angle	value (degrees)
C1-C2-C3	109.7
C1-C2-C4	112.3
C3-C2-C4	111.0
C2-C4-C5	113.1
C2-C4-N11	109.2
C5-C4-N11	112.0
C4-C5-C6	111.5
C5-C6-N7	110.8
C5-C6-C9	110.3
N7-C6-C9	109.3
C6-N7-N8	114.5
C6-C9-C10	110.2
C9-C10-N11	113.6
C10-N11-C4	112.7

### CC(C)[C@H]1C[C@H]([C@H](C)[C@H]2CCCc3c2nsc3S)[C@@H](O)C1

bond	length (Å)
C1-C2	1.524
C2-C3	1.525
C2-C4	1.527
C4-C5	1.553
C5-C6	1.541
C6-C7	1.533
C7-C8	1.530
C7-C9	1.553
C9-C10	1.537
C10-C11	1.527
C11-C12	1.528
C12-C13	1.498
C13:C14	1.423
C14:N15	1.327
N15:S16	1.642
S16:C17	1.706
C17-S18	1.755
C6-C19	1.531
C19-O20	1.413
C19-C21	1.523
C21-C4	1.531
C14-C9	1.505
C17:C13	1.375

angle	value (degrees)
C1-C2-C3	110.0
C1-C2-C4	111.7
C3-C2-C4	111.0
C2-C4-C5	113.5
C2-C4-C21	114.8
C5-C4-C21	104.2
C4-C5-C6	106.5
C5-C6-C7	114.6
C5-C6-C19	103.9
C7-C6-C19	117.1
C6-C7-C8	111.7
C6-C7-C9	113.3
C8-C7-C9	109.5
C7-C9-C10	112.5